**Vibrations (computed, gas phase, harmonic)**

COC(F)(F)[C@]1(C)N[C@@H](CCO)C[C@@H]1NO, C9H18F2N2O3

Harmonic vibrations (cm^-1): 49, 69, 81, 89, 97, 117, 147, 171, 199, 206, 222, 242, 270, 302, 306, 314, 343, 355, 364, 392, 427, 454, 494, 518, 568, 576, 614, 688, 720, 766, 805, 821, 860, 883, 906, 917, 934, 941, 979, 987, 1026, 1034, 1060, 1092, 1095, 1115, 1120, 1137, 1152, 1180, 1188, 1194, 1208, 1215, 1246, 1255, 1263, 1286, 1308, 1336, 1358, 1369, 1375, 1381, 1395, 1408, 1416, 1469, 1479, 1486, 1492, 1496, 1500, 1506, 1507, 1517, 1522, 1523, 2974, 3026, 3057, 3061, 3066, 3067, 3082, 3083, 3086, 3125, 3144, 3150, 3155, 3179, 3500, 3526, 3627, 3835
Zero-point energy: 181.1 kcal/mol
Entropy at 298.15 K (vibrations below 60 cm^-1 counted as 60): 538.3 J/(mol K)
Rotational constants (GHz): 0.807, 0.408, 0.334

COC(F)(F)[C@]1(N(C)C)CCCC[C@@H]1CB(O)O, C11H22BF2NO3

Harmonic vibrations (cm^-1): 53, 62, 72, 95, 106, 116, 145, 151, 175, 178, 195, 223, 238, 250, 258, 286, 300, 313, 341, 358, 371, 401, 422, 426, 454, 487, 498, 500, 516, 538, 562, 577, 584, 613, 664, 763, 797, 809, 836, 852, 870, 916, 923, 940, 1011, 1018, 1031, 1038, 1041, 1050, 1064, 1071, 1082, 1105, 1120, 1128, 1157, 1161, 1180, 1184, 1189, 1207, 1225, 1243, 1250, 1281, 1288, 1308, 1325, 1329, 1333, 1365, 1372, 1391, 1393, 1398, 1401, 1431, 1453, 1457, 1480, 1482, 1484, 1492, 1494, 1504, 1507, 1508, 1518, 1519, 1532, 1537, 2987, 2998, 3000, 3033, 3036, 3044, 3047, 3066, 3066, 3068, 3072, 3078, 3090, 3098, 3102, 3121, 3149, 3153, 3157, 3178, 3853, 3887
Zero-point energy: 215.4 kcal/mol
Entropy at 298.15 K (vibrations below 60 cm^-1 counted as 60): 576.3 J/(mol K)
Rotational constants (GHz): 0.567, 0.406, 0.319

COC(F)(F)[C@]1(O)C[C@H]1OCc1ccccc1C, C13H16F2O3

Harmonic vibrations (cm^-1): 21, 34, 39, 62, 75, 88, 115, 127, 163, 173, 185, 242, 269, 290, 310, 318, 351, 364, 402, 407, 427, 444, 474, 508, 518, 569, 570, 596, 636, 691, 735, 754, 777, 780, 818, 861, 890, 907, 924, 965, 1001, 1002, 1005, 1012, 1032, 1051, 1064, 1070, 1090, 1102, 1115, 1144, 1155, 1176, 1180, 1186, 1189, 1218, 1251, 1254, 1293, 1302, 1321, 1326, 1344, 1382, 1409, 1420, 1461, 1480, 1487, 1491, 1503, 1506, 1509, 1514, 1523, 1534, 1630, 1656, 3033, 3038, 3064, 3105, 3111, 3134, 3148, 3153, 3169, 3174, 3176, 3177, 3191, 3206, 3256, 3768
Zero-point energy: 171.8 kcal/mol
Entropy at 298.15 K (vibrations below 60 cm^-1 counted as 60): 567.5 J/(mol K)
Rotational constants (GHz): 0.719, 0.268, 0.224